Calculated geometry and vibrations of ONCNc1nnn[nH]1, C2H6N6O (gas phase, Å, at the energy minimum):

Harmonic vibrations (cm^-1): 76, 90, 164, 200, 299, 363, 396, 434, 525, 634, 636, 713, 736, 763, 841, 987, 1006, 1020, 1053, 1084, 1111, 1153, 1190, 1274, 1322, 1359, 1373, 1401, 1430, 1470, 1510, 1553, 1649, 3062, 3129, 3484, 3609, 3614, 3839
Zero-point energy: 302.4 kJ/mol
Entropy at 298.15 K (vibrations below 60 cm^-1 counted as 60): 372.6 J/(mol K)
Rotational constants (GHz): 3.954, 1.115, 0.900

15
C2H6N6O
C -0.01 -0.38 -1.23
H 0.65 1.50 0.48
N 1.54 -1.89 -1.54
H 0.61 -0.24 2.85
H -1.61 0.31 1.83
O 0.18 -0.43 2.02
N 0.03 -0.64 -2.52
N -0.87 0.49 -0.60
H -0.97 2.22 0.50
H 1.08 -1.22 0.38
N 1.00 -1.58 -2.66
H -1.42 0.99 -1.28
C -0.42 1.28 0.53
N 0.91 -1.13 -0.61
N -0.68 0.72 1.84